Calculated bond dissociation enthalpies (isolated molecules, 298.15 K, machine-learned potential, ±1.8 kJ/mol):

**NS(=O)(=O)CCF**

bond,radicals formed,bond dissociation enthalpy (kJ/mol)
C-F,[CH2]CS(N)(=O)=O + fluorine atom ([F]),464
N-H,[NH]S(=O)(=O)CCF + hydrogen atom ([H]),448
C-H,NS(=O)(=O)[CH]CF + hydrogen atom ([H]),427
C-H,NS(=O)(=O)C[CH]F + hydrogen atom ([H]),416
C-C,[CH2]S(N)(=O)=O + [CH2]F,391
N-S,amino radical ([NH2]) + O=[S](=O)CCF,328
C-S,N[S](=O)=O + [CH2]CF,312

**COCC=NCC(C)C**

bond,radicals formed,bond dissociation enthalpy (kJ/mol)
C-H,[CH2]C(C)CN=CCOC + hydrogen atom ([H]),426
C-H,COCC=NC[C](C)C + hydrogen atom ([H]),407
C-H,COC[C]=NCC(C)C + hydrogen atom ([H]),404
C-H,[CH2]OCC=NCC(C)C + hydrogen atom ([H]),403
C-C,C[CH]CN=CCOC + methyl radical ([CH3]),374
C-H,COCC=N[CH]C(C)C + hydrogen atom ([H]),362
C-C,[CH2]OC + [CH]=NCC(C)C,356
C-O,methyl radical ([CH3]) + CC(C)CN=CC[O],349
C-H,CO[CH]C=NCC(C)C + hydrogen atom ([H]),343
C-C,[CH2]N=CCOC + isopropyl radical (C[CH]C),321
C-N,COCC=[N] + [CH2]C(C)C,316
C-O,methoxy radical (C[O]) + [CH2]C=NCC(C)C,303

**O=C(CF)OCS**

bond,radicals formed,bond dissociation enthalpy (kJ/mol)
C-F,[CH2]C(=O)OCS + fluorine atom ([F]),435
C-O,O=[C]CF + [O]CS,413
C-H,O=C(CF)O[CH]S + hydrogen atom ([H]),407
C-H,O=C([CH]F)OCS + hydrogen atom ([H]),392
C-C,O=[C]OCS + [CH2]F,383
S-H,O=C(CF)OC[S] + hydrogen atom ([H]),368
C-O,[O]C(=O)CF + [CH2]S,355
C-S,[CH2]OC(=O)CF + sulfanyl radical ([SH]),313

**CS(=O)(=O)OCN**

bond,radicals formed,bond dissociation enthalpy (kJ/mol)
C-H,[CH2]S(=O)(=O)OCN + hydrogen atom ([H]),440
N-H,CS(=O)(=O)OC[NH] + hydrogen atom ([H]),437
C-H,CS(=O)(=O)O[CH]N + hydrogen atom ([H]),411
C-N,[CH2]OS(C)(=O)=O + amino radical ([NH2]),385
C-O,CS([O])(=O)=O + [CH2]N,361
O-S,C[S](=O)=O + NC[O],339
C-S,methyl radical ([CH3]) + NCO[S](=O)=O,326